**Calculated enthalpies of homolysis of NC(=O)c1ccc([N+](=O)[O-])cc1CO (gas phase, 298.15 K, machine-learned potential, ±2 kJ/mol)**

bond: radicals formed, enthalpy of homolysis (kJ/mol)
- C-N: NC(=O)c1cc[c]cc1CO + O=[N+][O-], 302
- C-H: NC(=O)c1ccc([N+](=O)[O-])cc1[CH]O + [H], 331
- C-O: [CH2]c1cc([N+](=O)[O-])ccc1C(N)=O + [OH], 355
- C-C: NC(=O)c1[c]cc([N+](=O)[O-])cc1 + [CH2]O, 419
- C-N: [NH2] + O=[C]c1ccc([N+](=O)[O-])cc1CO, 422
- C-C: N[C]=O + O=[N+]([O-])c1cc[c]c(CO)c1, 428
- O-H: NC(=O)c1ccc([N+](=O)[O-])cc1C[O] + [H], 450
- C-H: NC(=O)c1[c]cc([N+](=O)[O-])cc1CO + [H], 469
- N-H: [NH]C(=O)c1ccc([N+](=O)[O-])cc1CO + [H], 472
- C-H: NC(=O)c1ccc([N+](=O)[O-])[c]c1CO + [H], 485
- C-H: NC(=O)c1c[c]c([N+](=O)[O-])cc1CO + [H], 485